Interaction energies, computed (isolated molecules, molecules kept rigid in the shapes that they have in contact, zero with the same shapes far apart, machine-learned potential, ±0.1 kcal/mol):

C=COCCF and Cc1ccccc1 (toluene), C···C

| distance (Å) | interaction energy (kcal/mol) |
| --- | --- |
| 3.10 | -2.5 |
| 3.30 | -4.8 |
| 3.50 | -5.3 |
| 3.70 | -5.0 |
| 3.90 | -4.4 |
| 4.20 | -3.4 |
| 4.50 | -2.6 |
| 5.00 | -1.6 |
| 5.50 | -1.0 |
| 6.50 | -0.4 |
| 7.50 | -0.2 |
| 9.50 | -0.1 |

[Cl-] (chloride) and OO (hydrogen peroxide), Cl···H

| distance (Å) | interaction energy (kcal/mol) |
| --- | --- |
| 1.76 | -24.6 |
| 1.96 | -31.1 |
| 2.16 | -32.6 |
| 2.36 | -31.7 |
| 2.56 | -29.5 |
| 2.86 | -25.6 |
| 3.16 | -21.7 |
| 3.66 | -16.3 |
| 4.16 | -12.5 |
| 5.16 | -7.9 |
| 6.16 | -5.3 |
| 8.16 | -2.9 |